Calculated conformers of CCC[C@@](N)(C#N)CCl (isolated molecules, atoms numbered as in the SMILES, hydrogens last, ±0.1 kcal/mol)

conformer,shape,energy above the lowest (kcal/mol)
1,C1-C2-C3-C4 -179°; C2-C3-C4-N5 -61°; C3-C4-N5-H17 -176°; C3-C4-C8-Cl9 180°,0.00
2,C1-C2-C3-C4 175°; C2-C3-C4-N5 178°; C3-C4-N5-H17 54°; C3-C4-C8-Cl9 59°,1.37
3,C1-C2-C3-C4 -179°; C2-C3-C4-N5 -60°; C3-C4-N5-H17 176°; C3-C4-C8-Cl9 65°,1.63
4,C1-C2-C3-C4 -64°; C2-C3-C4-N5 -48°; C3-C4-N5-H17 67°; C3-C4-C8-Cl9 -179°,1.74
5,C1-C2-C3-C4 -180°; C2-C3-C4-N5 -60°; C3-C4-N5-H17 -176°; C3-C4-C8-Cl9 177°,2.03